Bond dissociation enthalpy by substituent (calculated, isolated molecules, 298.15 K, machine-learned potential, ±0.5 kcal/mol):

substituent: molecule | product | bond dissociation enthalpy (kcal/mol)
methoxy: COCNS(=O)(=O)CCO | CO[CH]NS(=O)(=O)CCO + [H] | 95.6
formyl: O=CCNS(=O)(=O)CCO | O=C[CH]NS(=O)(=O)CCO + [H] | 81.3
methylthio: CSCNS(=O)(=O)CCO | CS[CH]NS(=O)(=O)CCO + [H] | 90.9
hydroxy: O=S(=O)(CCO)NCO | O=S(=O)(CCO)N[CH]O + [H] | 96.4
hydroxymethyl: O=S(=O)(CCO)NCCO | O=S(=O)(CCO)N[CH]CO + [H] | 94.4
bromo: O=S(=O)(CCO)NCBr | O=S(=O)(CCO)N[CH]Br + [H] | 97.8
ethyl: CCCNS(=O)(=O)CCO | CC[CH]NS(=O)(=O)CCO + [H] | 95.4
amino: NCNS(=O)(=O)CCO | N[CH]NS(=O)(=O)CCO + [H] | 92.1
tert-butyl: CC(C)(C)CNS(=O)(=O)CCO | CC(C)(C)[CH]NS(=O)(=O)CCO + [H] | 95.9
mercapto: O=S(=O)(CCO)NCS | O=S(=O)(CCO)N[CH]S + [H] | 93.3
nitro: O=[N+]([O-])CNS(=O)(=O)CCO | O=[N+]([O-])[CH]NS(=O)(=O)CCO + [H] | 91.1
cyano: N#CCNS(=O)(=O)CCO | N#C[CH]NS(=O)(=O)CCO + [H] | 86.2
aminomethyl: NCCNS(=O)(=O)CCO | NC[CH]NS(=O)(=O)CCO + [H] | 93.6
benzyl: O=S(=O)(CCO)NCCc1ccccc1 | O=S(=O)(CCO)N[CH]Cc1ccccc1 + [H] | 95.4
dimethylamino: CN(C)CNS(=O)(=O)CCO | CN(C)[CH]NS(=O)(=O)CCO + [H] | 93.4
methyl: CCNS(=O)(=O)CCO | C[CH]NS(=O)(=O)CCO + [H] | 94.6
trifluoromethyl: O=S(=O)(CCO)NCC(F)(F)F | O=S(=O)(CCO)N[CH]C(F)(F)F + [H] | 99.4
H: CNS(=O)(=O)CCO | [CH2]NS(=O)(=O)CCO + [H] | 96.1
vinyl: C=CCNS(=O)(=O)CCO | C=C[CH]NS(=O)(=O)CCO + [H] | 80.4
ethynyl: C#CCNS(=O)(=O)CCO | C#C[CH]NS(=O)(=O)CCO + [H] | 83.6
acetoxy: CC(=O)OCNS(=O)(=O)CCO | CC(=O)O[CH]NS(=O)(=O)CCO + [H] | 99.3
fluoro: O=S(=O)(CCO)NCF | O=S(=O)(CCO)N[CH]F + [H] | 100.9
methylsulfonyl: CS(=O)(=O)CNS(=O)(=O)CCO | CS(=O)(=O)[CH]NS(=O)(=O)CCO + [H] | 94.2
carbamoyl: NC(=O)CNS(=O)(=O)CCO | NC(=O)[CH]NS(=O)(=O)CCO + [H] | 93.9
methoxycarbonyl: COC(=O)CNS(=O)(=O)CCO | COC(=O)[CH]NS(=O)(=O)CCO + [H] | 85.7
phenyl: O=S(=O)(CCO)NCc1ccccc1 | O=S(=O)(CCO)N[CH]c1ccccc1 + [H] | 85.2
chloro: O=S(=O)(CCO)NCCl | O=S(=O)(CCO)N[CH]Cl + [H] | 96.8
cyclopropyl: O=S(=O)(CCO)NCC1CC1 | O=S(=O)(CCO)N[CH]C1CC1 + [H] | 94.2
acetamido: CC(=O)NCNS(=O)(=O)CCO | CC(=O)N[CH]NS(=O)(=O)CCO + [H] | 93.6
isopropyl: CC(C)CNS(=O)(=O)CCO | CC(C)[CH]NS(=O)(=O)CCO + [H] | 95.5
acetyl: CC(=O)CNS(=O)(=O)CCO | CC(=O)[CH]NS(=O)(=O)CCO + [H] | 83.1
carboxy: O=C(O)CNS(=O)(=O)CCO | O=C(O)[CH]NS(=O)(=O)CCO + [H] | 86.2

cyano: N#Cc1ccc([N+](=O)[O-])cc1 | N#Cc1[c]cc([N+](=O)[O-])cc1 + [H] | 115.4
2-hydroxyethyl: O=[N+]([O-])c1ccc(CCO)cc1 | O=[N+]([O-])c1c[c]c(CCO)cc1 + [H] | 113.6
nitroamino: O=[N+]([O-])Nc1ccc([N+](=O)[O-])cc1 | O=[N+]([O-])Nc1[c]cc([N+](=O)[O-])cc1 + [H] | 114.2
benzyl: O=[N+]([O-])c1ccc(Cc2ccccc2)cc1 | O=[N+]([O-])c1c[c]c(Cc2ccccc2)cc1 + [H] | 113.3
carboxy: O=C(O)c1ccc([N+](=O)[O-])cc1 | O=C(O)c1[c]cc([N+](=O)[O-])cc1 + [H] | 114.7
fluoromethyl: O=[N+]([O-])c1ccc(CF)cc1 | O=[N+]([O-])c1c[c]c(CF)cc1 + [H] | 113.4
methylthio: CSc1ccc([N+](=O)[O-])cc1 | CSc1[c]cc([N+](=O)[O-])cc1 + [H] | 112.9
bromo: O=[N+]([O-])c1ccc(Br)cc1 | O=[N+]([O-])c1c[c]c(Br)cc1 + [H] | 114.8
methoxy: COc1ccc([N+](=O)[O-])cc1 | COc1[c]cc([N+](=O)[O-])cc1 + [H] | 113.3
methyl: Cc1ccc([N+](=O)[O-])cc1 | Cc1[c]cc([N+](=O)[O-])cc1 + [H] | 113.3
phosphono: O=[N+]([O-])c1ccc(P(=O)(O)O)cc1 | O=[N+]([O-])c1c[c]c(P(=O)(O)O)cc1 + [H] | 115.4
dimethylamino: CN(C)c1ccc([N+](=O)[O-])cc1 | CN(C)c1[c]cc([N+](=O)[O-])cc1 + [H] | 112.0
diazomethyl: [N-]=[N+]=Cc1ccc([N+](=O)[O-])cc1 | [N-]=[N+]=Cc1[c]cc([N+](=O)[O-])cc1 + [H] | 113.9
dimethylphosphino: CP(C)c1ccc([N+](=O)[O-])cc1 | CP(C)c1[c]cc([N+](=O)[O-])cc1 + [H] | 112.1
hydroxymethyl: O=[N+]([O-])c1ccc(CO)cc1 | O=[N+]([O-])c1c[c]c(CO)cc1 + [H] | 113.4
nitro: O=[N+]([O-])c1ccc([N+](=O)[O-])cc1 | O=[N+]([O-])c1[c]cc([N+](=O)[O-])cc1 + [H] | 116.4
ethynyl: C#Cc1ccc([N+](=O)[O-])cc1 | C#Cc1[c]cc([N+](=O)[O-])cc1 + [H] | 114.8
aminomethyl: NCc1ccc([N+](=O)[O-])cc1 | NCc1[c]cc([N+](=O)[O-])cc1 + [H] | 113.8

cyano: N#Cc1cc([N+](=O)[O-])ccn1 | N#Cc1cc([N+](=O)[O-])c[c]n1 + [H] | 109.4
vinyl: C=Cc1cc([N+](=O)[O-])ccn1 | C=Cc1cc([N+](=O)[O-])c[c]n1 + [H] | 107.8
aminomethyl: NCc1cc([N+](=O)[O-])ccn1 | NCc1cc([N+](=O)[O-])c[c]n1 + [H] | 108.1
hydroxy: O=[N+]([O-])c1ccnc(O)c1 | O=[N+]([O-])c1c[c]nc(O)c1 + [H] | 109.6
fluoro: O=[N+]([O-])c1ccnc(F)c1 | O=[N+]([O-])c1c[c]nc(F)c1 + [H] | 109.8
methylthio: CSc1cc([N+](=O)[O-])ccn1 | CSc1cc([N+](=O)[O-])c[c]n1 + [H] | 108.6
methoxy: COc1cc([N+](=O)[O-])ccn1 | COc1cc([N+](=O)[O-])c[c]n1 + [H] | 109.0
formyl: O=Cc1cc([N+](=O)[O-])ccn1 | O=Cc1cc([N+](=O)[O-])c[c]n1 + [H] | 109.2
isopropyl: CC(C)c1cc([N+](=O)[O-])ccn1 | CC(C)c1cc([N+](=O)[O-])c[c]n1 + [H] | 107.8
acetoxy: CC(=O)Oc1cc([N+](=O)[O-])ccn1 | CC(=O)Oc1cc([N+](=O)[O-])c[c]n1 + [H] | 109.4
phenyl: O=[N+]([O-])c1ccnc(-c2ccccc2)c1 | O=[N+]([O-])c1c[c]nc(-c2ccccc2)c1 + [H] | 107.9
ethynyl: C#Cc1cc([N+](=O)[O-])ccn1 | C#Cc1cc([N+](=O)[O-])c[c]n1 + [H] | 108.5
acetyl: CC(=O)c1cc([N+](=O)[O-])ccn1 | CC(=O)c1cc([N+](=O)[O-])c[c]n1 + [H] | 108.9
ethyl: CCc1cc([N+](=O)[O-])ccn1 | CCc1cc([N+](=O)[O-])c[c]n1 + [H] | 108.0
mercapto: O=[N+]([O-])c1ccnc(S)c1 | O=[N+]([O-])c1c[c]nc(S)c1 + [H] | 108.9
benzyl: O=[N+]([O-])c1ccnc(Cc2ccccc2)c1 | O=[N+]([O-])c1c[c]nc(Cc2ccccc2)c1 + [H] | 108.3
trifluoromethyl: O=[N+]([O-])c1ccnc(C(F)(F)F)c1 | O=[N+]([O-])c1c[c]nc(C(F)(F)F)c1 + [H] | 108.5
amino: Nc1cc([N+](=O)[O-])ccn1 | Nc1cc([N+](=O)[O-])c[c]n1 + [H] | 108.4
carbamoyl: NC(=O)c1cc([N+](=O)[O-])ccn1 | NC(=O)c1cc([N+](=O)[O-])c[c]n1 + [H] | 109.4
hydroxymethyl: O=[N+]([O-])c1ccnc(CO)c1 | O=[N+]([O-])c1c[c]nc(CO)c1 + [H] | 109.5
dimethylamino: CN(C)c1cc([N+](=O)[O-])ccn1 | CN(C)c1cc([N+](=O)[O-])c[c]n1 + [H] | 107.5
carboxy: O=C(O)c1cc([N+](=O)[O-])ccn1 | O=C(O)c1cc([N+](=O)[O-])c[c]n1 + [H] | 110.3
methylsulfonyl: CS(=O)(=O)c1cc([N+](=O)[O-])ccn1 | CS(=O)(=O)c1cc([N+](=O)[O-])c[c]n1 + [H] | 109.7
tert-butyl: CC(C)(C)c1cc([N+](=O)[O-])ccn1 | CC(C)(C)c1cc([N+](=O)[O-])c[c]n1 + [H] | 107.6
bromo: O=[N+]([O-])c1ccnc(Br)c1 | O=[N+]([O-])c1c[c]nc(Br)c1 + [H] | 109.4
acetamido: CC(=O)Nc1cc([N+](=O)[O-])ccn1 | CC(=O)Nc1cc([N+](=O)[O-])c[c]n1 + [H] | 109.0
methoxycarbonyl: COC(=O)c1cc([N+](=O)[O-])ccn1 | COC(=O)c1cc([N+](=O)[O-])c[c]n1 + [H] | 108.6
H: O=[N+]([O-])c1ccncc1 | O=[N+]([O-])c1c[c]ncc1 + [H] | 108.5
cyclopropyl: O=[N+]([O-])c1ccnc(C2CC2)c1 | O=[N+]([O-])c1c[c]nc(C2CC2)c1 + [H] | 108.0
nitro: O=[N+]([O-])c1ccnc([N+](=O)[O-])c1 | O=[N+]([O-])c1c[c]nc([N+](=O)[O-])c1 + [H] | 110.1
chloro: O=[N+]([O-])c1ccnc(Cl)c1 | O=[N+]([O-])c1c[c]nc(Cl)c1 + [H] | 109.4